Spring of single atoms of Mg and O, Mg10O15, calculated:

Start (Å):
O (3.21, 0.00, -0.03); O (2.58, 1.96, 0.36); Mg (0.89, 3.06, 0.81); Mg (-1.25, 3.09, 1.28); Mg (-2.71, 1.73, 1.66); O (-3.01, -0.27, 2.16); O (-2.31, -2.03, 2.51); Mg (-0.67, -3.08, 2.87); O (1.33, -2.77, 3.40); Mg (2.76, -1.46, 3.82); Mg (3.17, 0.52, 4.19); Mg (2.15, 2.36, 4.61); Mg (0.25, 3.14, 4.99); O (-1.56, 2.64, 5.46); O (-2.94, 1.33, 5.90); O (-2.99, -0.77, 6.39); Mg (-1.89, -2.45, 6.75); O (-0.13, -3.10, 7.18); O (1.84, -2.44, 7.56); Mg (2.95, -1.01, 8.05); O (2.96, 1.19, 8.51); O (1.71, 2.56, 8.91); O (-0.13, 3.05, 9.33); O (-2.05, 2.31, 9.69); O (-3.24, 0.69, 10.23)

Relaxed: Mg10O15
Energy released: 5845 kJ/mol, ±2%

Heated to 2200 K, 1.5 ps at each temperature: Mg10O13 and O2

---

Stick-man of single atoms of Si, Si19:

Start (Å):
Si 2.14 -0.02 0.05
Si 0.97 1.92 -0.04
Si -1.01 1.86 -0.07
Si -2.18 -0.01 0.01
Si -1.15 -1.90 -0.08
Si 1.11 -1.76 0.05
Si -0.00 -4.26 0.07
Si 0.13 -6.55 -0.12
Si 0.06 -8.62 -0.01
Si -4.91 -1.52 -0.16
Si -3.16 -2.51 -0.07
Si 2.91 -4.17 -0.01
Si 4.97 -4.21 -0.07
Si -3.55 -14.21 0.04
Si -2.46 -12.52 0.07
Si -1.54 -10.92 0.04
Si 1.60 -10.87 -0.10
Si 2.49 -12.65 -0.07
Si 3.50 -14.22 -0.08

Relaxed: Si19
Energy released: 25.8 eV, ±2%

Relaxed positions (Å):
Si (-0.42, -2.03, 1.02); Si (-0.31, -1.30, -1.24); Si (-2.51, -2.26, -0.69); Si (-2.66, -2.68, 1.52); Si (-1.23, -5.42, 1.99); Si (0.60, -4.04, 1.52); Si (-1.02, -5.18, -0.43); Si (-0.17, -7.11, -1.60); Si (1.67, -6.50, -0.05); Si (-3.55, -4.78, 2.15); Si (-3.23, -4.48, -0.31); Si (0.56, -3.53, -0.89); Si (2.58, -4.32, 0.22); Si (-1.32, -8.97, -0.07); Si (-0.17, -7.31, 1.11); Si (0.82, -9.17, -0.73); Si (3.10, -8.38, -0.47); Si (4.67, -9.46, -1.66); Si (2.52, -10.20, -1.94)

Heated to 2200 K, 1.5 ps at each temperature: Si12 and Si7

---

Wheel of single atoms of C and H, C11H16:

Start (Å):
H 2.97 -0.02 -0.01
H 2.77 0.98 -0.02
C 2.12 1.77 0.02
C 1.47 2.46 -0.00
H 0.37 2.81 0.10
C -0.51 2.80 -0.03
C -1.51 2.59 -0.08
H -2.10 1.76 -0.05
H -2.69 1.01 -0.03
C -2.93 -0.06 0.03
C -2.61 -0.99 0.06
C -2.33 -1.79 0.04
C -1.34 -2.50 0.10
C -0.45 -2.82 -0.08
H 0.40 -2.90 0.03
H 1.47 -2.59 -0.04
H 2.11 -1.78 -0.03
H 2.68 -0.94 0.10
H -1.94 -0.09 0.01
C -1.04 0.01 -0.05
H -0.05 -0.06 0.03
H 0.94 0.00 0.05
H 1.89 0.00 0.07
C -0.02 -2.02 -0.05
H -0.01 -1.00 -0.07
H -0.12 1.00 0.05
H -0.05 1.97 -0.03

Relaxed: C6H3, 2 C2H2, CH3 and 3 H2
Energy released: 2331 kcal/mol, ±2%

Relaxed positions (Å):
H 4.88 -0.42 -1.08
H 3.65 1.93 -0.77
C 3.68 2.98 -0.61
C 3.71 4.17 -0.42
H 3.74 5.22 -0.25
C 0.02 3.88 -0.70
C -1.18 4.00 -0.68
H -2.23 4.12 -0.66
H -6.30 -0.48 0.87
C -5.46 -1.12 0.79
C -4.47 -1.84 0.69
C -3.45 -2.71 0.61
C -2.23 -3.10 0.40
C -1.20 -4.11 0.36
H -0.93 -5.14 0.52
H 2.33 -3.58 0.28
H 2.27 -3.84 -0.42
H 4.73 -0.46 -0.35
H -2.23 -0.03 0.71
C -1.33 0.47 1.01
H -0.76 0.10 1.84
H 1.26 -0.04 -0.64
H 1.84 -0.43 -0.90
C -0.84 -2.90 0.02
H -0.09 -2.20 -0.30
H -1.03 1.39 0.53
H 1.08 3.77 -0.72

Heated to 2200 K, 1.5 ps at each temperature: C7H6, 2 C2H2 and 3 H2 (hydrogen)